Conformers, calculated (gas phase, atoms numbered as in the SMILES, hydrogens last, machine-learned potential, ±0.1 kcal/mol)

O=[N+]([O-])[C@@H](CNO)c1cnc(O)nn1

conformer: shape | relative energy (kcal/mol)
1: O1-N2-C4-C5 172°; N2-C4-C5-N6 -66°; C4-C5-N6-O7 -51°; C5-N6-O7-H19 -125°; N2-C4-C8-C9 83° | 0.00
2: O1-N2-C4-C5 173°; N2-C4-C5-N6 -66°; C4-C5-N6-O7 -51°; C5-N6-O7-H19 -125°; N2-C4-C8-C9 82° | 0.93
3: O1-N2-C4-C5 168°; N2-C4-C5-N6 -178°; C4-C5-N6-O7 48°; C5-N6-O7-H19 126°; N2-C4-C8-C9 76° | 1.30
4: O1-N2-C4-C5 -16°; N2-C4-C5-N6 -172°; C4-C5-N6-O7 77°; C5-N6-O7-H19 -137°; N2-C4-C8-C9 92° | 1.52
5: O1-N2-C4-C5 -71°; N2-C4-C5-N6 -69°; C4-C5-N6-O7 82°; C5-N6-O7-H19 -122°; N2-C4-C8-C9 51° | 1.96

C=C(CO/C=C/Br)c1ccncc1

1: C1-C2-C3-O4 125°; C2-C3-O4-C5 177°; C3-O4-C5-C6 1°; C1-C2-C8-C9 -27° | 0.00
2: C1-C2-C3-O4 -102°; C2-C3-O4-C5 -179°; C3-O4-C5-C6 0°; C1-C2-C8-C9 156° | 0.09
3: C1-C2-C3-O4 -141°; C2-C3-O4-C5 69°; C3-O4-C5-C6 1°; C1-C2-C8-C9 34° | 0.13
4: C1-C2-C3-O4 -5°; C2-C3-O4-C5 179°; C3-O4-C5-C6 1°; C1-C2-C8-C9 32° | 0.23
5: C1-C2-C3-O4 11°; C2-C3-O4-C5 80°; C3-O4-C5-C6 -7°; C1-C2-C8-C9 -31° | 0.53

C=C(CO/C=C\Br)c1ccncc1

1: C1-C2-C3-O4 111°; C2-C3-O4-C5 -68°; C3-O4-C5-C6 164°; C1-C2-C8-C9 32° | 0.00
2: C1-C2-C3-O4 -111°; C2-C3-O4-C5 68°; C3-O4-C5-C6 -160°; C1-C2-C8-C9 148° | 0.01
3: C1-C2-C3-O4 131°; C2-C3-O4-C5 -62°; C3-O4-C5-C6 171°; C1-C2-C8-C9 161° | 0.32
4: C1-C2-C3-O4 133°; C2-C3-O4-C5 -65°; C3-O4-C5-C6 145°; C1-C2-C8-C9 -33° | 0.41
5: C1-C2-C3-O4 -8°; C2-C3-O4-C5 -78°; C3-O4-C5-C6 165°; C1-C2-C8-C9 32° | 0.43

CNCc1sc(S(N)(=O)=O)cc1C(=O)OC

1: C1-N2-C3-C4 -58°; N2-C3-C4-S5 108°; S5-C6-S7-N8 84°; C6-S7-N8-H23 -68°; C11-C12-C13-O14 -174°; hydrogen bond N2-H···O14 2.25 Å | 0.00
2: C1-N2-C3-C4 -57°; N2-C3-C4-S5 109°; S5-C6-S7-N8 76°; C6-S7-N8-H23 105°; C11-C12-C13-O14 -174°; hydrogen bond N2-H···O14 2.24 Å | 0.05
3: C1-N2-C3-C4 -179°; N2-C3-C4-S5 103°; S5-C6-S7-N8 74°; C6-S7-N8-H23 -128°; C11-C12-C13-O14 -171° | 0.96
4: C1-N2-C3-C4 -61°; N2-C3-C4-S5 106°; S5-C6-S7-N8 78°; C6-S7-N8-H23 106°; C11-C12-C13-O14 5° | 1.54
5: C1-N2-C3-C4 -56°; N2-C3-C4-S5 110°; S5-C6-S7-N8 -179°; C6-S7-N8-H23 -115°; C11-C12-C13-O14 -175°; hydrogen bond N2-H···O14 2.25 Å | 1.60